## Reaction enthalpies from bond strengths, calculated (isolated molecules, 298.15 K, bond dissociation enthalpies in kJ/mol, ±2 kJ/mol)

CC(=O)NCSCN + S -> NS + CSCNC(C)=O: ΔH 43.8 kJ/mol
  broken: N-C in CC(=O)NCSCN 336.7, S-H in S 380.5
  formed: N-S in NS 278.6, C-H in CSCNC(C)=O 394.8